Electron affinities of radicals (computed, isolated molecules, 298.15 K, ±2 kJ/mol)

radical	anion	electron affinity (kJ/mol)
COC(=O)[CH]C#CCC(C)=O	COC(=O)[CH-]C#CCC(C)=O	209
COC(=O)CC#C[CH]C(C)=O	COC(=O)CC#C[CH-]C(C)=O	201
[CH2]C(=O)CC#CCC(=O)OC	[CH2-]C(=O)CC#CCC(=O)OC	193
CN(C)c1cccc(CC[O])c1	CN(C)c1cccc(CC[O-])c1	201
CC(C[O])CCO	CC(C[O-])CCO	266
CC(CO)CC[O]	CC(CO)CC[O-]	264
[NH]CC(CC(F)(F)F)c1ccc(Cl)cc1	[NH-]CC(CC(F)(F)F)c1ccc(Cl)cc1	146
[C]#CCc1cncs1	[C-]#CCc1cncs1	317
CC(C)(C)c1cccc2ccc(C[NH])cc12	CC(C)(C)c1cccc2ccc(C[NH-])cc12	113
COCOC(=O)[C](N)C(C)=O	COCOC(=O)[C-](N)C(C)=O	184
COCOC(=O)C([NH])C(C)=O	COCOC(=O)C([NH-])C(C)=O	172
[CH2]C(=O)C(N)C(=O)OCOC	[CH2-]C(=O)C(N)C(=O)OCOC	241
[CH2]S(=O)(=O)c1cccc(C(=O)OCC=C)c1	C=CCOC(=O)c1cccc(S([CH2-])(=O)=O)c1	245
CN(C)C1CCN(C([NH])=O)C(=O)C1	CN(C)C1CCN(C([NH-])=O)C(=O)C1	282
CN(C)C1[CH]C(=O)N(C(N)=O)CC1	CN(C)C1[CH-]C(=O)N(C(N)=O)CC1	221
[NH]CCc1ccco1	[NH-]CCc1ccco1	87
[NH]CC(O)Cc1ccc([N+](=O)[O-])cc1	[NH-]CC(O)Cc1ccc([N+](=O)[O-])cc1	175
NCC([O])Cc1ccc([N+](=O)[O-])cc1	NCC([O-])Cc1ccc([N+](=O)[O-])cc1	275